Bond dissociation enthalpies, computed (gas phase, 298.15 K, ±0.5 kcal/mol)

CCCC(=O)c1cccc(O)c1:

bond: radicals formed | bond dissociation enthalpy (kcal/mol)
- C-C: [CH3] + [CH2]CC(=O)c1cccc(O)c1 | 89.6
- C-C: [CH2]C + [CH2]C(=O)c1cccc(O)c1 | 83.6
- C-C: [CH2]CC + O=[C]c1cccc(O)c1 | 84.7
- C-C: CCC[C]=O + Oc1c[c]ccc1 | 98.3
- C-O: CCCC(=O)c1c[c]ccc1 + [OH] | 112.0
- C-H: [CH2]CCC(=O)c1cccc(O)c1 + [H] | 101.8
- C-H: C[CH]CC(=O)c1cccc(O)c1 + [H] | 98.8
- C-H: CC[CH]C(=O)c1cccc(O)c1 + [H] | 92.1
- C-H: CCCC(=O)c1[c]ccc(O)c1 + [H] | 112.8
- C-H: CCCC(=O)c1c[c]cc(O)c1 + [H] | 112.9
- C-H: CCCC(=O)c1cc[c]c(O)c1 + [H] | 114.1
- O-H: CCCC(=O)c1cccc([O])c1 + [H] | 88.6
- C-H: CCCC(=O)c1[c]c(O)ccc1 + [H] | 113.2

CCCC(=O)c1cccc(OC)c1:

- C-C: [CH3] + [CH2]CC(=O)c1cccc(OC)c1 | 89.6
- C-C: [CH2]C + [CH2]C(=O)c1cccc(OC)c1 | 83.7
- C-C: [CH2]CC + COc1cccc([C]=O)c1 | 84.5
- C-C: CCC[C]=O + COc1c[c]ccc1 | 98.3
- C-O: CCCC(=O)c1c[c]ccc1 + C[O] | 102.5
- C-O: CCCC(=O)c1cccc([O])c1 + [CH3] | 66.3
- C-H: [CH2]CCC(=O)c1cccc(OC)c1 + [H] | 101.8
- C-H: C[CH]CC(=O)c1cccc(OC)c1 + [H] | 98.8
- C-H: CC[CH]C(=O)c1cccc(OC)c1 + [H] | 92.0
- C-H: CCCC(=O)c1[c]ccc(OC)c1 + [H] | 112.8
- C-H: CCCC(=O)c1c[c]cc(OC)c1 + [H] | 112.8
- C-H: CCCC(=O)c1cc[c]c(OC)c1 + [H] | 113.5
- C-H: [CH2]Oc1cccc(C(=O)CCC)c1 + [H] | 98.3
- C-H: CCCC(=O)c1[c]c(OC)ccc1 + [H] | 112.5

CCCC(=O)c1cccc(S)c1:

- C-C: [CH3] + [CH2]CC(=O)c1cccc(S)c1 | 89.6
- C-C: [CH2]C + [CH2]C(=O)c1cccc(S)c1 | 83.7
- C-C: [CH2]CC + O=[C]c1cccc(S)c1 | 84.6
- C-C: CCC[C]=O + Sc1c[c]ccc1 | 97.8
- C-S: CCCC(=O)c1c[c]ccc1 + [SH] | 87.7
- C-H: [CH2]CCC(=O)c1cccc(S)c1 + [H] | 101.4
- C-H: C[CH]CC(=O)c1cccc(S)c1 + [H] | 98.9
- C-H: CC[CH]C(=O)c1cccc(S)c1 + [H] | 91.9
- C-H: CCCC(=O)c1[c]ccc(S)c1 + [H] | 112.5
- C-H: CCCC(=O)c1c[c]cc(S)c1 + [H] | 112.9
- C-H: CCCC(=O)c1cc[c]c(S)c1 + [H] | 113.2
- S-H: CCCC(=O)c1cccc([S])c1 + [H] | 80.7
- C-H: CCCC(=O)c1[c]c(S)ccc1 + [H] | 112.6